Calculated proton affinities (isolated molecules, 298.15 K, ±0.5 kcal/mol)

**C=CCNS(=O)(=O)CO**

ion formed: atom | proton affinity (kcal/mol)
C=CCNS(=O)(=[OH+])CO: O | 192.2
C=CCNS(=O)(=O)C[OH2+]: O | 184.8

**O=Cc1cc2ccc(C(=O)O)cc2o1**

O=C(O)c1ccc2cc(C=[OH+])oc2c1: O | 201.6
O=Cc1cc2ccc(C(O)=[OH+])cc2o1: O | 196.5

**C=CC(C#N)SC=CS**

C=CC(C#[NH+])SC=CS: N | 190.7
C=CC(C#N)[SH+]C=CS: S | 190.6
C=CC(C#N)SC=C[SH2+]: S | 188.9

**C#CC(N)C(=O)NCC1CC1**

C#CC(N)C(=[OH+])NCC1CC1: O | 223.5
C#CC([NH3+])C(=O)NCC1CC1: N | 223.0

**O=C1C=C(Br)C(=O)O1**

O=C1OC(=[OH+])C=C1Br: O | 181.8
O=C1C=C(Br)C(=[OH+])O1: O | 180.3